Computed conformers of CP(C)[C@@]1(N)C[C@@H](CCO)O[C@]2(C(=O)C3CCCC3)OCCC[C@@H]21 (isolated molecules, atoms numbered as in the SMILES, hydrogens last, machine-learned potential, ±0.4 kJ/mol)

{"conformer": "1", "shape": "C1-P2-C4-N5 -160°; P2-C4-N5-H31 75°; C6-C7-C8-C9 -177°; C7-C8-C9-O10 -71°; C8-C9-O10-H40 44°; P2 on C4 equatorial; N5 on C4 axial; C8 on C7 equatorial; C13 on C12 equatorial; O20 on C12 axial; C23 on C24 equatorial; O11 on C12 equatorial; C13 on C12 axial; C4 on C24 axial; hydrogen bond O10-H···O11 1.98 Å", "relative_energy_kj_per_mol": 0.0}
{"conformer": "2", "shape": "C1-P2-C4-N5 -75°; P2-C4-N5-H31 -47°; C6-C7-C8-C9 -68°; C7-C8-C9-O10 -178°; C8-C9-O10-H40 59°; P2 on C4 equatorial; N5 on C4 axial; C8 on C7 equatorial; C13 on C12 equatorial; O20 on C12 axial; C23 on C24 equatorial; O11 on C12 equatorial; C13 on C12 axial; C4 on C24 axial", "relative_energy_kj_per_mol": 12.3}
{"conformer": "3", "shape": "C1-P2-C4-N5 37°; P2-C4-N5-H31 -174°; C6-C7-C8-C9 -64°; C7-C8-C9-O10 -64°; C8-C9-O10-H40 68°; P2 on C4 equatorial; N5 on C4 axial; C8 on C7 equatorial; C13 on C12 equatorial; O20 on C12 axial; C23 on C24 equatorial; O11 on C12 equatorial; C13 on C12 axial; C4 on C24 axial; hydrogen bond N5-H···O20 2.28 Å", "relative_energy_kj_per_mol": 18.9}
{"conformer": "4", "shape": "C1-P2-C4-N5 -74°; P2-C4-N5-H31 71°; C6-C7-C8-C9 -175°; C7-C8-C9-O10 66°; C8-C9-O10-H40 -168°; P2 on C4 equatorial; N5 on C4 axial; C8 on C7 equatorial; C13 on C12 equatorial; O20 on C12 axial; C23 on C24 equatorial; O11 on C12 equatorial; C13 on C12 axial; C4 on C24 axial", "relative_energy_kj_per_mol": 21.1}
{"conformer": "5", "shape": "C1-P2-C4-N5 59°; P2-C4-N5-H31 59°; C6-C7-C8-C9 -75°; C7-C8-C9-O10 68°; C8-C9-O10-H40 64°; P2 on C4 equatorial; N5 on C4 axial; C8 on C7 equatorial; C13 on C12 equatorial; O20 on C12 axial; C23 on C24 equatorial; O11 on C12 equatorial; C13 on C12 axial; C4 on C24 axial", "relative_energy_kj_per_mol": 21.5}